A distorted molecule, calculated positions (pm) and forces (nN, ±0.014). Atoms in the order of the SMILES, hydrogens last

CC(C)/C=C/O:

Energy above the relaxed shape: 198 zJ

atom x y z Fx Fy Fz
C1 -166.0 -38.6 19.7 -9.321 5.986 1.506
C2 -30.0 -51.5 -13.8 4.746 -2.695 0.723
C3 32.1 -142.8 92.8 5.417 -0.521 -4.368
C4 39.8 76.7 -9.9 3.226 2.566 -4.528
C5 102.2 117.2 -125.4 0.514 4.847 3.078
O6 171.2 246.5 -140.0 -1.886 -6.001 -3.636
H7 -182.7 17.1 123.6 0.785 -1.779 -3.237
H8 -231.1 23.7 -55.4 2.268 -1.135 1.871
H9 -224.4 -126.5 25.5 -0.299 -2.202 0.397
H10 -10.5 -95.8 -113.1 -0.607 0.075 0.639
H11 141.1 -163.3 64.5 -1.874 0.780 0.590
H12 35.6 -104.2 188.3 -0.408 1.881 3.161
H13 -5.8 -239.4 97.0 -2.122 -2.636 -0.036
H14 48.2 137.5 80.4 -0.304 -0.405 -0.270
H15 101.5 73.6 -222.1 -0.280 -1.164 -0.540
H16 169.6 280.6 -55.8 0.146 2.405 4.648